Conformers, computed (isolated molecules, atoms numbered as in the SMILES, hydrogens last, ±0.004 eV)

N[C@@](O)(Cc1cccs1)c1cccs1

{"conformer": "1", "shape": "H15-N1-C2-O3 -59°; N1-C2-O3-H17 -65°; N1-C2-C4-C5 -54°; C2-C4-C5-C6 104°; N1-C2-C10-C11 154°", "relative_energy_ev": 0.000}
{"conformer": "2", "shape": "H15-N1-C2-O3 -56°; N1-C2-O3-H17 -76°; N1-C2-C4-C5 173°; C2-C4-C5-C6 75°; N1-C2-C10-C11 153°", "relative_energy_ev": 0.010}
{"conformer": "3", "shape": "H15-N1-C2-O3 71°; N1-C2-O3-H17 -66°; N1-C2-C4-C5 71°; C2-C4-C5-C6 112°; N1-C2-C10-C11 -28°", "relative_energy_ev": 0.022}
{"conformer": "4", "shape": "H15-N1-C2-O3 -172°; N1-C2-O3-H17 -59°; N1-C2-C4-C5 59°; C2-C4-C5-C6 -96°; N1-C2-C10-C11 -4°", "relative_energy_ev": 0.049}
{"conformer": "5", "shape": "H15-N1-C2-O3 -59°; N1-C2-O3-H17 -56°; N1-C2-C4-C5 61°; C2-C4-C5-C6 84°; N1-C2-C10-C11 -10°", "relative_energy_ev": 0.054}

C#CCOC(=O)[C@@H](C)O

{"conformer": "1", "shape": "C2-C3-O4-C5 80°; C3-O4-C5-O6 3°; O4-C5-C7-C8 66°; C5-C7-O9-H17 -8°; hydrogen bond O9-H···O6 2.07 Å", "relative_energy_ev": 0.000}
{"conformer": "2", "shape": "C2-C3-O4-C5 -178°; C3-O4-C5-O6 1°; O4-C5-C7-C8 64°; C5-C7-O9-H17 -4°; hydrogen bond O9-H···O6 2.07 Å", "relative_energy_ev": 0.002}
{"conformer": "3", "shape": "C2-C3-O4-C5 -80°; C3-O4-C5-O6 -3°; O4-C5-C7-C8 57°; C5-C7-O9-H17 6°; hydrogen bond O9-H···O6 2.07 Å", "relative_energy_ev": 0.005}
{"conformer": "4", "shape": "C2-C3-O4-C5 -179°; C3-O4-C5-O6 -1°; O4-C5-C7-C8 -153°; C5-C7-O9-H17 42°", "relative_energy_ev": 0.088}

CCCC(=O)COOC

{"conformer": "1", "shape": "C1-C2-C3-C4 180°; C2-C3-C4-O5 -2°; C3-C4-C6-O7 22°; C4-C6-O7-O8 67°; C6-O7-O8-C9 110°", "relative_energy_ev": 0.000}
{"conformer": "2", "shape": "C1-C2-C3-C4 73°; C2-C3-C4-O5 6°; C3-C4-C6-O7 24°; C4-C6-O7-O8 66°; C6-O7-O8-C9 107°", "relative_energy_ev": 0.006}
{"conformer": "3", "shape": "C1-C2-C3-C4 -69°; C2-C3-C4-O5 -19°; C3-C4-C6-O7 171°; C4-C6-O7-O8 -72°; C6-O7-O8-C9 135°", "relative_energy_ev": 0.027}
{"conformer": "4", "shape": "C1-C2-C3-C4 61°; C2-C3-C4-O5 -113°; C3-C4-C6-O7 25°; C4-C6-O7-O8 65°; C6-O7-O8-C9 110°", "relative_energy_ev": 0.028}